## Calculated bond strengths (isolated molecules, 298.15 K, some bonds left out, ±2 kJ/mol)

### CC(=O)Cc1cccc(OP(=O)(O)O)c1

bond: radicals formed | bond dissociation enthalpy (kJ/mol)
C-C: [CH3] + O=[C]Cc1cccc(OP(=O)(O)O)c1 | 360.9
C-C: C[C]=O + [CH2]c1cccc(OP(=O)(O)O)c1 | 305.3
C-C: [CH2]C(C)=O + O=P(O)(O)Oc1c[c]ccc1 | 414.2
C-O: CC(=O)Cc1c[c]ccc1 + [O]P(=O)(O)O | 453.5
O-P: CC(=O)Cc1cccc([O])c1 + O=[P](O)O | 389.4
O-P: CC(=O)Cc1cccc(O[P](=O)O)c1 + [OH] | 522.6
C-H: [CH2]C(=O)Cc1cccc(OP(=O)(O)O)c1 + [H] | 403.9
C-H: CC(=O)[CH]c1cccc(OP(=O)(O)O)c1 + [H] | 361.3
C-H: CC(=O)Cc1[c]ccc(OP(=O)(O)O)c1 + [H] | 475.2
C-H: CC(=O)Cc1c[c]cc(OP(=O)(O)O)c1 + [H] | 472.6
C-H: CC(=O)Cc1cc[c]c(OP(=O)(O)O)c1 + [H] | 482.9
O-H: CC(=O)Cc1cccc(OP([O])(=O)O)c1 + [H] | 488.2
C-H: CC(=O)Cc1[c]c(OP(=O)(O)O)ccc1 + [H] | 469.6

### CSCC(=O)N(C)CN(C)C

C-S: [CH3] + CN(C)CN(C)C(=O)C[S] | 314.2
C-S: C[S] + [CH2]C(=O)N(C)CN(C)C | 294.4
C-C: [CH2]SC + CN(C)CN(C)[C]=O | 325.7
C-N: CSC[C]=O + C[N]CN(C)C | 384.6
C-N: CSCC(=O)[N]CN(C)C + [CH3] | 370.8
C-N: C[N]C(=O)CSC + [CH2]N(C)C | 352.6
C-N: [CH2]N(C)C(=O)CSC + C[N]C | 315.5
C-N: C[N]CN(C)C(=O)CSC + [CH3] | 332.8
C-H: [CH2]SCC(=O)N(C)CN(C)C + [H] | 395.8
C-H: CS[CH]C(=O)N(C)CN(C)C + [H] | 367.5
C-H: [CH2]N(CN(C)C)C(=O)CSC + [H] | 388.7
C-H: CSCC(=O)N(C)[CH]N(C)C + [H] | 385.3
C-H: [CH2]N(C)CN(C)C(=O)CSC + [H] | 388.8

### NNc1nn[nH]c1S

N-N: [NH2] + [NH]c1nn[nH]c1S | 213.4
C-N: [NH]N + Sc1[c]nn[nH]1 | 386.1
C-S: NNc1[c][nH]nn1 + [SH] | 370.2
N-H: [NH]Nc1nn[nH]c1S + [H] | 338.5
N-H: N[N]c1nn[nH]c1S + [H] | 311.3
S-H: NNc1nn[nH]c1[S] + [H] | 287.7

### O=Cc1ccnc(S)c1

C-C: [CH]=O + Sc1c[c]ccn1 | 403.9
C-S: O=Cc1c[c]ncc1 + [SH] | 356.2
C-H: O=[C]c1ccnc(S)c1 + [H] | 382.9
C-H: O=Cc1[c]cnc(S)c1 + [H] | 480.9
C-H: O=Cc1c[c]nc(S)c1 + [H] | 453.2
S-H: O=Cc1ccnc([S])c1 + [H] | 362.8
C-H: O=Cc1[c]c(S)ncc1 + [H] | 477.5